Bond dissociation enthalpies of Fc1ccc(CP)cc1 (computed, isolated molecules, 298.15 K, from a machine-learned potential, ±0.5 kcal/mol)

bond	radicals formed	bond dissociation enthalpy (kcal/mol)
C-F	fluorine atom, [F] + PCc1cc[c]cc1	126.6
C-H	Fc1[c]cc(CP)cc1 + hydrogen atom, [H]	115.1
C-H	Fc1c[c]c(CP)cc1 + hydrogen atom, [H]	112.9
C-C	Fc1cc[c]cc1 + [CH2]P	99.7
C-H	Fc1ccc([CH]P)cc1 + hydrogen atom, [H]	87.0
P-H	Fc1ccc(C[PH])cc1 + hydrogen atom, [H]	81.5
C-P	[CH2]c1ccc(F)cc1 + [PH2]	59.2